Calculated positions (Å) and forces (eV/Å, ±0.009), distorted molecules. Atoms in the order of the SMILES, hydrogens last

CS[C@H]1C=C[C@@H](S)C=C1:

Energy above the relaxed shape: 6.089 eV

Positions:
C1 -0.078 -0.001 2.317
S2 -1.867 -0.638 1.555
C3 -1.515 -0.570 0.044
C4 -1.339 0.802 -0.575
C5 -0.078 1.386 -0.985
C6 1.161 0.454 -1.499
S7 2.559 0.991 -0.503
C8 0.858 -1.034 -1.183
C9 -0.447 -1.506 -0.437
H10 0.756 -0.628 1.964
H11 0.076 0.889 1.933
H12 -0.194 -0.075 3.499
H13 -2.367 -0.764 -0.382
H14 -2.007 1.399 -0.161
H15 -0.046 2.448 -1.307
H16 1.142 0.517 -2.416
H17 2.186 0.905 0.677
H18 1.754 -1.812 -1.364
H19 -0.337 -2.492 -0.235

Forces:
C1 -2.336 -5.446 3.176
S2 0.930 0.575 9.943
C3 6.431 1.128 -7.460
C4 7.550 -0.057 -0.856
C5 -2.599 -2.822 -0.937
C6 -3.971 -1.313 11.745
S7 2.792 0.768 -4.110
C8 -3.297 -2.003 2.792
C9 6.241 4.389 -4.126
H10 -0.714 -0.310 0.235
H11 0.298 4.668 -1.370
H12 0.262 0.402 -2.757
H13 -5.039 -2.113 -2.683
H14 -3.247 3.178 1.112
H15 0.084 -0.821 0.482
H16 1.324 1.448 -9.294
H17 -1.826 -0.544 2.761
H18 -2.379 1.775 0.411
H19 -0.504 -2.902 0.935

C=C[C@@H](O/C=C/CN)C(=O)OC:

Energy above the relaxed shape: 6.036 eV

Positions:
C1 -0.699 3.518 -1.189
C2 -1.081 2.869 -0.338
C3 -0.732 1.313 -0.088
O4 -0.169 0.743 -1.391
C5 -0.101 -0.520 -1.513
C6 -0.639 -1.442 -0.771
C7 -0.565 -2.914 -0.869
N8 0.349 -3.566 -0.008
C9 -0.142 1.005 1.112
O10 -0.593 0.929 2.185
O11 1.153 0.739 1.082
C12 1.809 0.532 2.211
H13 -0.154 3.191 -2.148
H14 -0.772 4.625 -1.280
H15 -1.635 3.068 0.703
H16 -1.874 0.802 -0.132
H17 0.365 -0.764 -2.486
H18 -1.103 -1.184 0.279
H19 -0.014 -2.906 -1.981
H20 -1.271 -3.527 -0.889
H21 0.476 -4.562 -0.237
H22 1.346 -3.144 0.045
H23 1.800 1.303 2.908
H24 2.818 0.499 1.918
H25 1.380 -0.304 2.624

Forces:
C1 7.004 11.941 -16.176
C2 -5.809 -13.028 17.730
C3 -6.654 0.064 -8.087
O4 0.135 5.372 2.937
C5 0.667 -2.674 -2.671
C6 -2.737 -1.470 5.759
C7 9.286 4.667 -5.241
N8 3.576 -0.138 2.303
C9 4.989 -1.670 2.660
O10 -4.237 0.626 3.407
O11 -0.173 1.756 -6.263
C12 1.539 -0.114 1.184
H13 -0.679 -0.175 1.842
H14 -0.544 -0.831 0.454
H15 1.078 0.600 -2.568
H16 2.923 1.247 0.645
H17 -0.153 -0.161 0.589
H18 0.818 0.118 -2.034
H19 -1.668 -0.719 1.581
H20 -7.133 -3.976 -0.489
H21 -0.258 0.883 0.080
H22 -2.493 -0.784 -0.351
H23 -0.733 1.692 1.237
H24 1.364 -0.963 -0.137
H25 -0.106 -2.264 1.610

O=C(CCl)/N=C/Oc1ccccc1:

Energy above the relaxed shape: 0.518 eV

Positions:
O1 2.950 -0.760 2.319
C2 1.724 -0.778 2.207
C3 0.827 -0.912 3.431
Cl4 -0.276 -2.265 3.139
N5 1.077 -0.541 1.016
C6 1.538 -1.122 0.010
O7 1.072 -0.957 -1.255
C8 0.005 -0.049 -1.435
C9 0.328 1.162 -1.996
C10 -0.793 2.054 -2.262
C11 -2.065 1.737 -1.888
C12 -2.307 0.418 -1.334
C13 -1.271 -0.436 -1.083
H14 1.426 -1.127 4.268
H15 0.260 -0.079 3.527
H16 2.369 -1.860 -0.008
H17 1.319 1.398 -2.244
H18 -0.570 2.942 -2.706
H19 -2.884 2.394 -2.060
H20 -3.344 0.191 -1.050
H21 -1.407 -1.393 -0.565

Forces:
O1 -1.379 -0.163 0.020
C2 1.955 0.406 0.983
C3 1.372 -2.270 -1.953
Cl4 -0.286 -0.307 0.115
N5 -0.882 0.418 0.206
C6 0.594 -1.012 -1.945
O7 0.049 -0.007 0.973
C8 1.454 0.104 -0.022
C9 -3.294 0.451 -0.092
C10 1.809 -2.646 1.339
C11 -0.057 -2.558 0.473
C12 -1.018 2.109 -0.146
C13 -0.311 -0.862 0.488
H14 0.572 -0.171 0.967
H15 -1.671 2.555 0.453
H16 -0.573 0.541 0.186
H17 1.027 0.327 -0.309
H18 0.444 2.439 -1.131
H19 -0.396 0.367 -0.091
H20 0.629 -0.140 -0.111
H21 -0.039 0.419 -0.403

O=NO[C@@H]1CCC[C@@H]1Br:

Energy above the relaxed shape: 0.279 eV

Positions:
O1 3.047 -1.488 1.635
N2 2.428 -1.440 0.627
O3 1.503 -0.358 0.695
C4 0.685 -0.446 -0.534
C5 0.350 1.029 -0.895
C6 -0.834 1.446 -0.007
C7 -1.384 0.134 0.633
C8 -0.686 -0.966 -0.200
Br9 -0.734 -2.705 0.636
H10 1.157 -1.015 -1.286
H11 1.230 1.665 -0.784
H12 0.057 1.042 -1.940
H13 -0.496 2.115 0.792
H14 -1.591 1.914 -0.558
H15 -2.446 0.063 0.652
H16 -1.012 0.059 1.597
H17 -1.269 -1.080 -1.085

Forces:
O1 -0.262 -0.210 -0.909
N2 0.501 0.309 1.479
O3 -0.492 -0.785 -1.583
C4 -0.732 2.132 1.818
C5 0.342 -0.630 -0.283
C6 0.869 -0.947 1.327
C7 1.303 0.149 -1.753
C8 -0.960 0.354 0.858
Br9 0.105 -0.091 0.083
H10 0.884 -0.502 -0.644
H11 -0.108 -0.112 0.003
H12 -0.007 0.089 -0.191
H13 -0.179 -0.057 -0.266
H14 -0.955 0.855 -0.847
H15 -0.720 -0.169 -0.146
H16 0.511 -0.130 1.983
H17 -0.100 -0.256 -0.928